## Calculated proton affinities (isolated molecules, 298.15 K, from a machine-learned potential, ±0.5 kcal/mol)

### O=C(C=CO)CC1CO1

ion formed	atom	proton affinity (kcal/mol)
OC=CC(=[OH+])CC1CO1	O	209.4

### O=C(C=CO)CCCO

ion formed	atom	proton affinity (kcal/mol)
OC=CC(=[OH+])CCCO	O	217.3

### O=C(C=CO)COC(F)(F)F

ion formed	atom	proton affinity (kcal/mol)
OC=CC(=[OH+])COC(F)(F)F	O	196.9